# Computed bond lengths and angles (gas phase, atoms numbered as in the SMILES, hydrogens last)

## C#CC/N=C\C=C\c1cccs1

{"bond": "C1#C2", "length_angstrom": 1.205}
{"bond": "C2-C3", "length_angstrom": 1.464}
{"bond": "C3-N4", "length_angstrom": 1.468}
{"bond": "N4=C5", "length_angstrom": 1.279}
{"bond": "C5-C6", "length_angstrom": 1.456}
{"bond": "C6=C7", "length_angstrom": 1.346}
{"bond": "C7-C8", "length_angstrom": 1.445}
{"bond": "C8:C9", "length_angstrom": 1.375}
{"bond": "C9:C10", "length_angstrom": 1.417}
{"bond": "C10:C11", "length_angstrom": 1.367}
{"bond": "C11:S12", "length_angstrom": 1.711}
{"bond": "S12:C8", "length_angstrom": 1.725}

{"angle": "C1-C2-C3", "value_degrees": 178.6}
{"angle": "C2-C3-N4", "value_degrees": 112.6}
{"angle": "C3-N4-C5", "value_degrees": 117.4}
{"angle": "N4-C5-C6", "value_degrees": 128.6}
{"angle": "C5-C6-C7", "value_degrees": 120.5}
{"angle": "C6-C7-C8", "value_degrees": 126.1}
{"angle": "C7-C8-C9", "value_degrees": 126.5}
{"angle": "C7-C8-S12", "value_degrees": 122.9}
{"angle": "C9-C8-S12", "value_degrees": 110.6}
{"angle": "C8-C9-C10", "value_degrees": 113.1}
{"angle": "C9-C10-C11", "value_degrees": 112.2}
{"angle": "C10-C11-S12", "value_degrees": 112.0}
{"angle": "C11-S12-C8", "value_degrees": 92.1}

## COC(=O)N1CN[C@H](CC[C@H](N)c2ccccc2C)C[C@H]1OC

{"bond": "C1-O2", "length_angstrom": 1.429}
{"bond": "O2-C3", "length_angstrom": 1.351}
{"bond": "C3=O4", "length_angstrom": 1.213}
{"bond": "C3-N5", "length_angstrom": 1.360}
{"bond": "N5-C6", "length_angstrom": 1.467}
{"bond": "C6-N7", "length_angstrom": 1.442}
{"bond": "N7-C8", "length_angstrom": 1.466}
{"bond": "C8-C9", "length_angstrom": 1.523}
{"bond": "C9-C10", "length_angstrom": 1.524}
{"bond": "C10-C11", "length_angstrom": 1.532}
{"bond": "C11-N12", "length_angstrom": 1.460}
{"bond": "C11-C13", "length_angstrom": 1.520}
{"bond": "C13:C14", "length_angstrom": 1.393}
{"bond": "C14:C15", "length_angstrom": 1.391}
{"bond": "C15:C16", "length_angstrom": 1.388}
{"bond": "C16:C17", "length_angstrom": 1.390}
{"bond": "C17:C18", "length_angstrom": 1.394}
{"bond": "C18-C19", "length_angstrom": 1.506}
{"bond": "C8-C20", "length_angstrom": 1.529}
{"bond": "C20-C21", "length_angstrom": 1.520}
{"bond": "C21-O22", "length_angstrom": 1.410}
{"bond": "O22-C23", "length_angstrom": 1.415}
{"bond": "C21-N5", "length_angstrom": 1.451}
{"bond": "C18:C13", "length_angstrom": 1.405}

{"angle": "C1-O2-C3", "value_degrees": 113.7}
{"angle": "O2-C3-O4", "value_degrees": 123.0}
{"angle": "O2-C3-N5", "value_degrees": 111.8}
{"angle": "O4-C3-N5", "value_degrees": 125.2}
{"angle": "C3-N5-C6", "value_degrees": 124.8}
{"angle": "C3-N5-C21", "value_degrees": 119.3}
{"angle": "C6-N5-C21", "value_degrees": 115.6}
{"angle": "N5-C6-N7", "value_degrees": 112.5}
{"angle": "C6-N7-C8", "value_degrees": 111.1}
{"angle": "N7-C8-C9", "value_degrees": 110.8}
{"angle": "N7-C8-C20", "value_degrees": 111.2}
{"angle": "C9-C8-C20", "value_degrees": 113.4}
{"angle": "C8-C9-C10", "value_degrees": 115.0}
{"angle": "C9-C10-C11", "value_degrees": 112.9}